**Heats of reaction (calculated, gas phase, 298.15 K, from a machine-learned potential, ±0.05 eV)**

reaction: type; ΔH (eV); ΔG (eV)
CC(=O)Nc1nc2nn(P(C)C[N+](=O)[O-])cc2nc1[N+](=O)[O-] + water (O) -> CC(=O)Nc1cnc2cn(P(C)C[N+](=O)[O-])nc2n1 + nitric acid (O[N+](=O)[O-]): reverse of the nitration of the aromatic ring with nitric acid; 0.975; 0.863
CC(=O)Nc1nc2nn(P(C)C[N+](=O)[O-])cc2nc1Cl + hydrogen chloride (Cl) -> CC(=O)Nc1cnc2cn(P(C)C[N+](=O)[O-])nc2n1 + chlorine (ClCl): reverse of the chlorination of the aromatic ring; 1.241; 1.170
CC(=O)Nc1cnc2c(Cl)n(P(C)C[N+](=O)[O-])nc2n1 + hydrogen chloride (Cl) -> CC(=O)Nc1cnc2cn(P(C)C[N+](=O)[O-])nc2n1 + chlorine (ClCl): reverse of the chlorination of the aromatic ring; 1.073; 1.036
CC(=O)Nc1cnc2cn(P(C)CN)nc2n1 + 2 water (O) -> CC(=O)Nc1cnc2cn(P(C)C[N+](=O)[O-])nc2n1 + 3 hydrogen ([H][H]): reverse of the reduction of the nitro group with hydrogen; 4.594; 4.445
CC(=O)Nc1cnc2c([N+](=O)[O-])n(P(C)C[N+](=O)[O-])nc2n1 + water (O) -> CC(=O)Nc1cnc2cn(P(C)C[N+](=O)[O-])nc2n1 + nitric acid (O[N+](=O)[O-]): reverse of the nitration of the aromatic ring with nitric acid; 0.917; 0.808
acetic acid (CC(=O)O) + CP(C[N+](=O)[O-])n1cc2ncc(N)nc2n1 -> CC(=O)Nc1cnc2cn(P(C)C[N+](=O)[O-])nc2n1 + water (O): reverse of the hydrolysis of the C(=O)-N bond; 0.040; 0.095
CP(C[N+](=O)[O-])n1cc2ncc(NC(=O)CCl)nc2n1 + hydrogen chloride (Cl) -> CC(=O)Nc1cnc2cn(P(C)C[N+](=O)[O-])nc2n1 + chlorine (ClCl): reverse of the chlorination of a saturated carbon; 1.115; 1.048
CC(=O)Nc1cnc2cn(P(CCl)C[N+](=O)[O-])nc2n1 + hydrogen chloride (Cl) -> CC(=O)Nc1cnc2cn(P(C)C[N+](=O)[O-])nc2n1 + chlorine (ClCl): reverse of the chlorination of a saturated carbon; 1.046; 1.013